# Calculated bonds broken and formed (isolated molecules, 298.15 K, bond dissociation enthalpies in kJ/mol, ±2 kJ/mol)

O=[N+]([O-])c1c[nH]c(CO)n1 + C → Cc1nc([N+](=O)[O-])c[nH]1 + CO; broken C-C in O=[N+]([O-])c1c[nH]c(CO)n1 452.7, C-H in C 438.0; formed C-C in Cc1nc([N+](=O)[O-])c[nH]1 468.5, C-H in CO 401.6; ΔH 890.7 - 870.1 = 20.6 kJ/mol

O=[N+]([O-])c1c[nH]c(Cc2ccccc2)n1 + C → C[N+](=O)[O-] + c1ccc(Cc2ncc[nH]2)cc1; broken N-C in O=[N+]([O-])c1c[nH]c(Cc2ccccc2)n1 321.3, C-H in C 438.0; formed N-C in C[N+](=O)[O-] 253.2, C-H in c1ccc(Cc2ncc[nH]2)cc1 490.9; ΔH 759.3 - 744.1 = 15.2 kJ/mol